Computed reaction energies (isolated molecules, 298.15 K, ±0.04 eV)

{"reaction": "Oc1ccc(Cc2ccccc2)cn1 + ClCl = Oc1ccc(Cc2ccc(Cl)cc2)cn1 + Cl", "type": "chlorination of the aromatic ring", "delta_h_ev": -1.270, "gibbs_energy_of_reaction_ev": -1.239, "log10_k": 21.0}
{"reaction": "Oc1ccc(Cc2ccccc2)cn1 + ClCl = Oc1ccc(C(Cl)c2ccccc2)cn1 + Cl", "type": "chlorination of a saturated carbon", "delta_h_ev": -1.193, "gibbs_energy_of_reaction_ev": -1.163, "log10_k": 19.7}
{"reaction": "Oc1ccc(Cc2ccccc2)cn1 + O[N+](=O)[O-] = O=[N+]([O-])c1nc(O)ccc1Cc1ccccc1 + O", "type": "nitration of the aromatic ring with nitric acid", "delta_h_ev": -1.179, "gibbs_energy_of_reaction_ev": -1.097, "log10_k": 18.5}
{"reaction": "Oc1ccc(Cc2ccccc2)cn1 + C = Cc1ccc(O)nc1 + Cc1ccccc1", "type": "exchange of groups with methane", "delta_h_ev": 0.115, "gibbs_energy_of_reaction_ev": -0.036, "log10_k": 0.6}
{"reaction": "Oc1ccc(Cc2ccccc2)nc1 + O[N+](=O)[O-] = O=[N+]([O-])c1ccc(Cc2ccc(O)cn2)cc1 + O", "type": "nitration of the aromatic ring with nitric acid", "delta_h_ev": -1.356, "gibbs_energy_of_reaction_ev": -1.286, "log10_k": 21.7}
{"reaction": "Oc1ccc(Cc2ccccc2)nc1 + O[N+](=O)[O-] = O=[N+]([O-])c1nc(Cc2ccccc2)ccc1O + O", "type": "nitration of the aromatic ring with nitric acid", "delta_h_ev": -1.451, "gibbs_energy_of_reaction_ev": -1.356, "log10_k": 22.9}
{"reaction": "Oc1ccc(Cc2ccccc2)nc1 + ClCl = Oc1ccc(C(Cl)c2ccccc2)nc1 + Cl", "type": "chlorination of a saturated carbon", "delta_h_ev": -1.214, "gibbs_energy_of_reaction_ev": -1.182, "log10_k": 20.0}